Computed reaction enthalpies from bond strengths (isolated molecules, 298.15 K, bond dissociation enthalpies in kcal/mol, machine-learned potential, ±0.5 kcal/mol)

COCC(=O)N(C)CC1CC1 + hydrogen peroxide, OO -> hydroxycyclopropane, OC1CC1 + COCC(=O)N(C)CO: ΔH -53.7 kcal/mol
  broken: C-C in COCC(=O)N(C)CC1CC1 91.7, O-O in hydrogen peroxide, OO 50.1
  formed: C-O in hydroxycyclopropane, OC1CC1 102.7, C-O in COCC(=O)N(C)CO 92.8

COCC(=O)N(C)CCO + hydrogen sulfide, S -> COCC(=O)S + CNCCO: ΔH 12.7 kcal/mol
  broken: C-N in COCC(=O)N(C)CCO 90.5, S-H in hydrogen sulfide, S 90.9
  formed: C-S in COCC(=O)S 74.6, N-H in CNCCO 94.1

COCC(=O)N(C)CN(C)C + hydrogen fluoride, F -> COCC(=O)F + CNCN(C)C: ΔH 11.9 kcal/mol
  broken: C-N in COCC(=O)N(C)CN(C)C 90.4, F-H in hydrogen fluoride, F 136.3
  formed: C-F in COCC(=O)F 120.4, N-H in CNCN(C)C 94.4

COCN(C)C(=O)CBr + hydrogen bromide, Br -> O=C(Br)CBr + CNCOC: ΔH 16.5 kcal/mol
  broken: C-N in COCN(C)C(=O)CBr 91.3, Br-H in hydrogen bromide, Br 87.2
  formed: C-Br in O=C(Br)CBr 65.8, N-H in CNCOC 96.2